Calculated positions (Å) and forces (eV/Å, ±0.009), distorted molecules. Atoms in the order of the SMILES, hydrogens last

O=C(O)C[C@@H]1CC[C@H]1C(F)(F)F

Energy above the relaxed shape: 1.16 eV

atom x y z Fx Fy Fz
O1 0.11 -3.00 0.49 -2.02 2.30 -0.70
C2 -0.97 -2.36 0.35 4.69 -3.24 1.12
O3 -2.07 -3.02 0.56 -2.61 -1.02 0.22
C4 -1.13 -0.94 0.05 -0.69 1.11 -2.33
C5 0.21 -0.17 -0.09 -2.19 -1.05 3.21
C6 1.10 0.02 1.20 -2.25 1.35 -0.47
C7 1.42 1.49 0.62 -0.76 -3.99 -1.17
C8 0.13 1.31 -0.27 1.68 0.77 0.92
C9 0.22 1.82 -1.63 -1.72 -0.88 -3.32
F10 0.22 3.11 -1.69 0.58 1.58 0.10
F11 -1.00 1.48 -2.36 2.24 -0.14 1.14
F12 1.28 1.36 -2.40 -1.51 0.31 1.25
H13 -1.88 -3.96 0.77 0.28 1.09 -0.27
H14 -1.77 -0.90 -0.92 1.23 0.10 1.44
H15 -1.80 -0.53 0.79 -0.13 0.35 0.50
H16 0.73 -0.67 -0.82 1.62 -0.85 -1.89
H17 0.45 0.06 2.13 0.74 0.05 -1.10
H18 1.86 -0.70 1.34 0.92 -0.43 0.11
H19 1.47 2.21 1.34 -0.05 2.37 1.68
H20 2.32 1.41 0.06 0.37 0.29 -0.42
H21 -0.70 1.79 0.21 -0.44 -0.08 0.00

CC(=O)C[C@@H]1C=CC1

Energy above the relaxed shape: 4.45 eV

atom x y z Fx Fy Fz
C1 -2.13 0.42 -1.86 8.22 6.00 1.15
C2 -1.35 0.70 -0.61 -0.80 -7.69 -4.64
O3 -1.34 1.63 0.00 -0.74 9.97 5.16
C4 -0.53 -0.41 -0.23 2.42 -3.32 0.51
C5 0.36 -0.21 1.00 0.39 2.36 0.64
C6 1.56 0.91 0.88 -4.79 2.07 -1.89
C7 2.43 -0.03 1.11 4.30 -0.53 2.47
C8 1.46 -1.18 1.46 1.60 2.23 -12.94
H9 -2.62 -0.33 -1.97 -5.53 -9.68 -0.69
H10 -1.46 0.53 -2.69 1.09 -0.78 -0.39
H11 -2.67 1.15 -2.12 -4.26 5.31 -0.79
H12 0.05 -0.60 -1.19 -0.35 -0.61 1.31
H13 -1.19 -1.26 0.05 0.39 0.13 -0.88
H14 -0.25 -0.04 1.87 -0.53 0.51 0.01
H15 1.39 2.07 0.52 1.04 -3.28 1.15
H16 3.57 0.13 1.32 -2.06 -0.77 -0.63
H17 1.62 -2.03 0.51 -0.45 1.81 2.81
H18 1.51 -1.62 2.28 0.05 -3.72 7.64

NC/N=C/C=C\c1ccccc1

Energy above the relaxed shape: 0.25 eV

atom x y z Fx Fy Fz
N1 -3.99 -1.59 -1.51 0.23 -0.97 0.11
C2 -2.77 -2.13 -0.88 0.22 6.18 -0.03
N3 -1.58 -1.71 -1.66 -0.21 -0.81 0.13
C4 -0.66 -1.07 -1.04 -0.24 -0.07 0.08
C5 0.58 -0.71 -1.71 -0.03 0.13 -0.02
C6 1.57 0.03 -1.18 0.01 0.01 0.00
C7 1.58 0.71 0.12 -0.03 -0.01 -0.02
C8 0.47 1.43 0.59 -0.02 0.00 -0.02
C9 0.52 2.06 1.83 0.03 -0.01 0.01
C10 1.67 2.00 2.61 -0.02 0.01 0.01
C11 2.78 1.31 2.14 0.02 0.01 0.03
C12 2.74 0.68 0.90 0.03 -0.01 -0.01
H13 -3.96 -0.58 -1.61 0.31 -0.10 0.17
H14 -4.05 -1.97 -2.44 -0.09 0.06 -0.04
H15 -2.72 -1.64 0.13 -0.04 -0.82 -0.55
H16 -2.81 -3.13 -0.81 -0.18 -3.50 0.13
H17 -0.77 -0.80 0.02 0.04 -0.06 0.05
H18 0.70 -1.14 -2.70 -0.01 -0.01 -0.02
H19 2.48 0.12 -1.76 0.00 -0.02 0.01
H20 -0.41 1.51 -0.03 0.01 0.00 0.01
H21 -0.34 2.62 2.17 -0.01 0.00 0.00
H22 1.70 2.50 3.57 0.00 -0.01 -0.01
H23 3.68 1.27 2.73 -0.02 0.00 -0.02
H24 3.61 0.15 0.53 -0.01 0.00 0.00

NC(=O)/C(Cc1ccc(Cl)cc1)=N\O

Energy above the relaxed shape: 1.54 eV

atom x y z Fx Fy Fz
N1 -2.60 1.26 -1.16 -1.17 4.29 -3.39
C2 -2.18 0.25 -0.47 -0.52 -3.55 1.67
O3 -2.64 -0.12 0.64 1.15 0.96 -1.79
C4 -1.18 -0.71 -1.20 -0.44 1.06 5.09
C5 -0.36 -1.53 -0.24 -1.21 0.33 2.87
C6 0.64 -0.71 0.61 0.10 -1.41 -4.37
C7 0.29 -0.21 1.77 0.89 1.62 4.37
C8 1.21 0.57 2.54 2.53 -0.33 -3.62
C9 2.48 0.88 1.94 -2.52 -0.99 0.37
Cl10 3.64 1.86 2.76 -0.08 -0.13 -0.15
C11 2.73 0.35 0.65 6.24 3.94 1.66
C12 1.89 -0.40 0.03 -3.61 -2.29 -1.85
N13 -0.89 -0.86 -2.38 0.18 0.15 -4.07
O14 -1.63 0.00 -3.28 1.37 -1.44 -1.95
H15 -3.31 1.93 -0.79 1.19 -1.37 -0.23
H16 -2.29 1.45 -2.18 -0.56 -0.86 2.83
H17 0.08 -2.33 -0.74 0.89 -0.96 -0.80
H18 -1.03 -1.97 0.56 0.30 0.37 -1.22
H19 -0.57 -0.48 2.31 -1.12 -0.17 -0.11
H20 1.04 0.95 3.47 -0.77 0.65 2.07
H21 3.75 0.64 0.17 -2.06 -0.63 0.95
H22 2.06 -0.73 -0.98 0.23 -0.25 -0.30
H23 -1.26 -0.34 -4.16 -1.01 1.00 1.99